Computed geometry and vibrations of CC(C)[C@]1([C@@H](C)B(O)O)CCCSC1, C10H21BO2S (isolated molecules, Å, at the energy minimum)

Vibrational wavenumbers, cm⁻¹: 27, 66, 95, 114, 144, 161, 174, 202, 208, 231, 267, 274, 292, 298, 322, 335, 353, 387, 415, 433, 473, 492, 530, 544, 571, 601, 648, 693, 712, 779, 796, 820, 846, 877, 905, 929, 943, 973, 982, 987, 1007, 1012, 1035, 1048, 1073, 1094, 1099, 1128, 1136, 1166, 1202, 1205, 1224, 1266, 1273, 1309, 1310, 1322, 1344, 1358, 1376, 1380, 1397, 1400, 1404, 1414, 1420, 1426, 1469, 1472, 1487, 1496, 1498, 1501, 1509, 1515, 1519, 1530, 3000, 3004, 3029, 3032, 3034, 3038, 3046, 3055, 3057, 3073, 3086, 3102, 3105, 3106, 3107, 3113, 3127, 3131, 3146, 3842, 3895
Zero-point energy: 8.422 eV
Entropy at 298.15 K (vibrations below 60 cm^-1 counted as 60): 515.3 J/(mol K)
Rotational constants (GHz): 0.727, 0.511, 0.421

35
CC(C)[C@]1([C@@H](C)B(O)O)CCCSC1 C10H21BO2S
H -1.9725 -2.3155 2.8810
O 0.4791 2.8589 1.4877
C -0.3586 -1.0181 -1.1801
C -1.5014 -0.6190 -2.1166
H 1.5915 -1.1953 0.7556
C -0.0892 -0.0476 0.0117
H 3.1936 1.3908 0.8456
S -2.5376 -0.7668 1.2026
C 0.3180 2.1031 -1.4422
O 2.6343 2.0084 1.3155
H 0.6867 -2.1540 -2.6826
C -0.1250 -1.9598 1.8034
H -1.5807 -1.3586 -2.9145
H -2.4576 -0.6036 -1.5977
H 1.0087 2.9376 -1.5758
H 0.5082 -2.3884 2.5845
C -1.4047 0.5016 0.5832
C -1.4277 -1.4881 2.4286
H -0.6796 -1.9582 -0.7289
H -1.3486 0.3508 -2.5841
H -1.1964 1.1964 1.3958
H -1.2326 -0.7473 3.2076
H 1.7386 -1.6193 -1.3805
H 0.8948 -0.1027 1.9300
B 1.3403 2.0055 0.8629
H -0.3348 -2.7596 1.0928
H 0.2050 1.6233 -2.4114
H -0.6411 2.5299 -1.1532
C 0.8918 -1.3276 -2.0020
C 0.6400 -0.8171 1.1385
C 0.8522 1.1371 -0.3716
H 1.7539 0.6698 -0.7842
H 1.1971 -0.4745 -2.6090
H -1.9666 1.0488 -0.1711
H 0.9210 3.3591 2.1783